Computed conformers (isolated molecules, atoms numbered as in the SMILES, hydrogens last, ±0.4 kJ/mol):

**C#C[C@@H]1CCC[C@H](P(C)(C)=O)C1**

| conformer | shape | relative energy (kJ/mol) |
| --- | --- | --- |
| 1 | C6-C7-P8-C9 65°; C2 on C3 equatorial; P8 on C7 equatorial | 0.00 |
| 2 | C6-C7-P8-C9 -75°; C2 on C3 equatorial; P8 on C7 equatorial | 0.20 |
| 3 | C6-C7-P8-C9 69° | 22.10 |
| 4 | C6-C7-P8-C9 170° | 23.72 |
| 5 | C6-C7-P8-C9 -66° | 25.53 |

**C#C[C@@H]1CCC[C@@H](S(C)(=O)=O)C1**

| conformer | shape | relative energy (kJ/mol) |
| --- | --- | --- |
| 1 | C6-C7-S8-C9 -63°; C2 on C3 axial; S8 on C7 equatorial | 0.00 |
| 2 | C6-C7-S8-C9 63°; C2 on C3 axial; S8 on C7 equatorial | 2.55 |
| 3 | C6-C7-S8-C9 -169°; C2 on C3 equatorial; S8 on C7 axial | 6.20 |
| 4 | C6-C7-S8-C9 81°; C2 on C3 equatorial; S8 on C7 axial | 18.60 |
| 5 | C6-C7-S8-C9 -169° | 23.57 |

**C#C[C@@H]1CCC[C@@H]([N+](=O)[O-])C1**

| conformer | shape | relative energy (kJ/mol) |
| --- | --- | --- |
| 1 | C6-C7-N8-O9 64°; C2 on C3 axial; N8 on C7 equatorial | 0.00 |
| 2 | C6-C7-N8-O9 129°; C2 on C3 equatorial; N8 on C7 axial | 3.12 |
| 3 | C6-C7-N8-O9 80° | 24.24 |
| 4 | C6-C7-N8-O9 69° | 26.34 |
| 5 | C6-C7-N8-O9 -126° | 27.17 |